## Conformers (computed, gas phase, atoms numbered as in the SMILES, hydrogens last, ±0.4 kJ/mol)

### CP(C)N[C@@H](O)CC#Cn1cnnn1

| conformer | shape | energy above the lowest (kJ/mol) |
| --- | --- | --- |
| 1 | C1-P2-N4-C5 -140°; P2-N4-C5-O6 131°; N4-C5-O6-H23 -46°; N4-C5-C7-C8 65° | 0.0 |
| 2 | C1-P2-N4-C5 -107°; P2-N4-C5-O6 72°; N4-C5-O6-H23 -74°; N4-C5-C7-C8 175° | 5.7 |
| 3 | C1-P2-N4-C5 65°; P2-N4-C5-O6 91°; N4-C5-O6-H23 -61°; N4-C5-C7-C8 175° | 7.4 |
| 4 | C1-P2-N4-C5 -94°; P2-N4-C5-O6 73°; N4-C5-O6-H23 -174°; N4-C5-C7-C8 -57° | 8.2 |
| 5 | C1-P2-N4-C5 155°; P2-N4-C5-O6 75°; N4-C5-O6-H23 -79°; N4-C5-C7-C8 174° | 8.3 |

### CP(C)NC[C@@H](NC(=O)c1nnns1)C(C)(C)c1c[nH]cc1NO

| conformer | shape | energy above the lowest (kJ/mol) |
| --- | --- | --- |
| 1 | C1-P2-N4-C5 -39°; P2-N4-C5-C6 91°; N4-C5-C6-N7 63°; C5-C6-N7-C8 -125°; C6-N7-C8-O9 12°; hydrogen bond N23-H···O9 2.07 Å | 0.0 |
| 2 | C1-P2-N4-C5 39°; P2-N4-C5-C6 133°; N4-C5-C6-N7 -42°; C5-C6-N7-C8 -130°; C6-N7-C8-O9 -1°; hydrogen bond O24-H···O9 2.18 Å | 7.7 |
| 3 | C1-P2-N4-C5 -171°; P2-N4-C5-C6 68°; N4-C5-C6-N7 -73°; C5-C6-N7-C8 -119°; C6-N7-C8-O9 -2° | 14.6 |
| 4 | C1-P2-N4-C5 -83°; P2-N4-C5-C6 -153°; N4-C5-C6-N7 153°; C5-C6-N7-C8 39°; C6-N7-C8-O9 1° | 22.4 |
| 5 | C1-P2-N4-C5 -167°; P2-N4-C5-C6 72°; N4-C5-C6-N7 50°; C5-C6-N7-C8 37°; C6-N7-C8-O9 11° | 28.8 |

### CP(C)NC[C@@H]1C[C@@H]2CCCCN[C@H]2C[C@@H]1C(=O)O

| conformer | shape | energy above the lowest (kJ/mol) |
| --- | --- | --- |
| 1 | C1-P2-N4-C5 -36°; P2-N4-C5-C6 -154°; N4-C5-C6-C7 -177°; C15-C16-C17-O18 -106°; C16-C17-O19-H46 -179°; C5 on C6 equatorial; C9 on C8 equatorial; N13 on C14 equatorial; C17 on C16 axial | 0.0 |
| 2 | C1-P2-N4-C5 -60°; P2-N4-C5-C6 133°; N4-C5-C6-C7 -179°; C15-C16-C17-O18 -36°; C16-C17-O19-H46 179°; C5 on C6 equatorial; C9 on C8 equatorial; N13 on C14 equatorial; C17 on C16 axial | 3.1 |
| 3 | C1-P2-N4-C5 90°; P2-N4-C5-C6 147°; N4-C5-C6-C7 179°; C15-C16-C17-O18 147°; C16-C17-O19-H46 -180°; C5 on C6 equatorial; C9 on C8 equatorial; N13 on C14 equatorial; C17 on C16 axial; hydrogen bond N4-H···O18 2.27 Å | 5.4 |
| 4 | C1-P2-N4-C5 -159°; P2-N4-C5-C6 -70°; N4-C5-C6-C7 -61°; C15-C16-C17-O18 -62°; C16-C17-O19-H46 -179°; C5 on C6 equatorial; C9 on C8 equatorial; N13 on C14 equatorial; C17 on C16 axial | 5.6 |
| 5 | C1-P2-N4-C5 99°; P2-N4-C5-C6 -70°; N4-C5-C6-C7 -61°; C15-C16-C17-O18 -53°; C16-C17-O19-H46 179°; C5 on C6 equatorial; C9 on C8 equatorial; N13 on C14 equatorial; C17 on C16 axial | 7.1 |

### CP(C)NC[C@@H]1C[C@@H]2CCCCN[C@H]2C[C@H]1C(=O)O

| conformer | shape | energy above the lowest (kJ/mol) |
| --- | --- | --- |
| 1 | C1-P2-N4-C5 166°; P2-N4-C5-C6 -139°; N4-C5-C6-C7 68°; C15-C16-C17-O18 42°; C16-C17-O19-H46 -178°; C5 on C6 equatorial; C9 on C8 equatorial; N13 on C14 equatorial; C17 on C16 equatorial | 0.0 |
| 2 | C1-P2-N4-C5 -58°; P2-N4-C5-C6 -94°; N4-C5-C6-C7 -62°; C15-C16-C17-O18 94°; C16-C17-O19-H46 177°; C5 on C6 equatorial; C9 on C8 equatorial; N13 on C14 equatorial; C17 on C16 equatorial | 4.3 |
| 3 | C1-P2-N4-C5 -66°; P2-N4-C5-C6 158°; N4-C5-C6-C7 -67°; C15-C16-C17-O18 83°; C16-C17-O19-H46 176°; C5 on C6 equatorial; C9 on C8 equatorial; N13 on C14 equatorial; C17 on C16 equatorial | 5.3 |
| 4 | C1-P2-N4-C5 -138°; P2-N4-C5-C6 -91°; N4-C5-C6-C7 73°; C15-C16-C17-O18 47°; C16-C17-O19-H46 -178°; C5 on C6 equatorial; C9 on C8 equatorial; N13 on C14 equatorial; C17 on C16 equatorial | 5.9 |
| 5 | C1-P2-N4-C5 -168°; P2-N4-C5-C6 154°; N4-C5-C6-C7 -66°; C15-C16-C17-O18 86°; C16-C17-O19-H46 176°; C5 on C6 equatorial; C9 on C8 equatorial; N13 on C14 equatorial; C17 on C16 equatorial | 6.8 |

### CP(C)NC[C@@H]1CCN[C@@H]1NN

| conformer | shape | energy above the lowest (kJ/mol) |
| --- | --- | --- |
| 1 | C1-P2-N4-C5 90°; P2-N4-C5-C6 156°; N4-C5-C6-C7 173°; N9-C10-N11-N12 51°; C10-N11-N12-H30 83°; hydrogen bond N12-H···N9 2.30 Å | 0.0 |
| 2 | C1-P2-N4-C5 88°; P2-N4-C5-C6 157°; N4-C5-C6-C7 178°; N9-C10-N11-N12 -52°; C10-N11-N12-H30 -171° | 2.5 |
| 3 | C1-P2-N4-C5 -90°; P2-N4-C5-C6 -162°; N4-C5-C6-C7 174°; N9-C10-N11-N12 67°; C10-N11-N12-H30 -75° | 9.3 |
| 4 | C1-P2-N4-C5 -169°; P2-N4-C5-C6 -174°; N4-C5-C6-C7 174°; N9-C10-N11-N12 66°; C10-N11-N12-H30 -75° | 18.2 |
| 5 | C1-P2-N4-C5 101°; P2-N4-C5-C6 -74°; N4-C5-C6-C7 -62°; N9-C10-N11-N12 66°; C10-N11-N12-H30 -43°; hydrogen bond N12-H···N9 2.24 Å | 19.1 |

### CP(C)NC[C@@H]1CCN[C@H]1NN

| conformer | shape | energy above the lowest (kJ/mol) |
| --- | --- | --- |
| 1 | C1-P2-N4-C5 -99°; P2-N4-C5-C6 91°; N4-C5-C6-C7 -177°; N9-C10-N11-N12 -59°; C10-N11-N12-H30 77° | 0.0 |
| 2 | C1-P2-N4-C5 -36°; P2-N4-C5-C6 -147°; N4-C5-C6-C7 54°; N9-C10-N11-N12 47°; C10-N11-N12-H30 -25°; hydrogen bond N12-H···N9 2.30 Å | 3.9 |
| 3 | C1-P2-N4-C5 161°; P2-N4-C5-C6 90°; N4-C5-C6-C7 -177°; N9-C10-N11-N12 -53°; C10-N11-N12-H30 -90° | 4.9 |
| 4 | C1-P2-N4-C5 -89°; P2-N4-C5-C6 -155°; N4-C5-C6-C7 -178°; N9-C10-N11-N12 -72°; C10-N11-N12-H30 -35° | 6.9 |
| 5 | C1-P2-N4-C5 -93°; P2-N4-C5-C6 157°; N4-C5-C6-C7 60°; N9-C10-N11-N12 -53°; C10-N11-N12-H30 -85° | 12.3 |